**Reaction enthalpies from bond strengths (calculated, gas phase, 298.15 K, bond dissociation enthalpies in kcal/mol, ±0.6 kcal/mol)**

N#Cc1cccc(C(=O)NCBr)c1 + ammonia (N) → N#Cc1cccc(C(=O)NCN)c1 + hydrogen bromide (Br)
Broken: C-Br in N#Cc1cccc(C(=O)NCBr)c1 63.4, N-H in ammonia (N) 107.2
Formed: C-N in N#Cc1cccc(C(=O)NCN)c1 82.8, Br-H in hydrogen bromide (Br) 87.2
ΔH = 170.6 - 170.0 = 0.6 kcal/mol

CC(COc1ccccc1)OC(=O)CBr + hydrogen chloride (Cl) → O=C(Cl)CBr + CC(O)COc1ccccc1
Broken: C-O in CC(COc1ccccc1)OC(=O)CBr 98.9, Cl-H in hydrogen chloride (Cl) 103.0
Formed: C-Cl in O=C(Cl)CBr 80.8, O-H in CC(O)COc1ccccc1 108.2
ΔH = 201.9 - 189.0 = 12.9 kcal/mol

CSc1cnccc1S(C)(=O)=O + hydrogen ([H][H]) → CS(=O)(=O)c1ccncc1 + methanethiol (CS)
Broken: C-S in CSc1cnccc1S(C)(=O)=O 87.2, H-H in hydrogen ([H][H]) 104.1
Formed: C-H in CS(=O)(=O)c1ccncc1 114.8, S-H in methanethiol (CS) 86.1
ΔH = 191.3 - 200.9 = -9.6 kcal/mol

COCC(C)(C)c1ccccc1 + hydrogen fluoride (F) → fluoromethane (CF) + COCC(C)c1ccccc1
Broken: C-C in COCC(C)(C)c1ccccc1 77.3, F-H in hydrogen fluoride (F) 136.3
Formed: C-F in fluoromethane (CF) 110.3, C-H in COCC(C)c1ccccc1 88.4
ΔH = 213.6 - 198.7 = 14.9 kcal/mol